**Computed geometry (isolated molecules, Å, at the energy minimum)**

FC(F)(F)O[C@]12CS[C@@H]1C[C@H]1CC[C@@H]1C2, C10H13F3OS:

Rotational constants (GHz): 0.763, 0.473, 0.364

28
FC(F)(F)O[C@]12CS[C@@H]1C[C@H]1CC[C@@H]1C2
C 0.5818 -1.1933 0.9544
H -1.7867 -2.4461 1.0619
F -2.9192 1.0439 1.1148
C 0.2886 -0.1907 -1.4302
H -1.7022 0.5450 -0.9183
C 2.1101 0.8204 -1.8536
H 0.2203 1.7069 -2.5188
H 0.9050 1.4448 -0.2122
S 0.0333 -1.8476 2.5817
F -2.0978 0.9779 3.0952
C -0.7919 -0.5448 0.7214
O -0.7153 0.7587 1.3642
H -2.3590 -1.2057 2.2084
H 0.6770 -1.1820 -1.6823
C -1.8254 1.3309 1.8350
C -1.0854 -0.3399 -0.7758
H 2.6656 -0.9145 0.4694
H 0.6989 0.3676 -3.5911
H -1.6330 -1.1967 -1.1711
C 1.3446 0.5066 -0.5519
H 2.0076 0.3435 1.5223
C -1.5148 -1.5558 1.6257
H 2.7464 -0.0116 -2.1568
F -1.6585 2.6464 1.8220
C 0.7326 0.7462 -2.5725
H 2.6710 1.7501 -1.9069
H 0.6194 -2.0586 0.2910
C 1.7870 -0.3015 0.6739

FC(F)(F)O[C@]12N[C@H](S)CC[C@H]1CCO2, C8H12F3NO2S:

Rotational constants (GHz): 0.809, 0.419, 0.319

27
FC(F)(F)O[C@]12N[C@H](S)CC[C@H]1CCO2
H -2.6914 0.1241 -1.3867
C 0.3219 -0.4580 -0.1720
C 1.4953 -2.2836 -1.2286
C -1.1639 -0.2994 0.1183
F 1.6753 -3.5824 -1.0342
N 1.1874 -0.0896 0.8967
H 1.8685 0.5632 3.4740
F 1.2142 -2.1121 -2.5245
H -1.4951 -1.1117 0.7619
H -1.3201 1.8436 0.0194
C -0.6421 0.2949 -2.1367
O 0.5554 0.2767 -1.3349
H -0.4475 -0.2295 -3.0689
H -0.6616 2.3174 2.3478
F 2.6600 -1.6659 -0.9988
H 2.1550 -0.1953 0.6205
O 0.5085 -1.8791 -0.4197
H -2.4724 1.0868 1.1033
H -1.8567 -1.4198 -1.5976
H -0.8643 1.3383 -2.3535
H -0.6167 0.5919 2.7171
H 1.1156 2.0274 0.6735
C -0.4824 1.3308 1.9240
C -1.7326 -0.3825 -1.2960
C 0.9484 1.2470 1.4267
C -1.4354 1.0547 0.7683
S 2.1766 1.6120 2.7007

FC(F)(F)O[C@]12N[C@H](S)CC[C@@H]1CCO2, C8H12F3NO2S:

Rotational constants (GHz): 0.704, 0.591, 0.399

27
FC(F)(F)O[C@]12N[C@H](S)CC[C@@H]1CCO2
C -0.2955 0.0315 -2.5256
H 2.1557 1.1750 -0.4484
C 0.8418 0.0914 0.8870
C 0.1167 -0.6506 -0.2114
H 2.9972 0.4516 0.9324
H 2.9280 -1.7334 -0.0286
H -2.2012 1.4293 -0.7231
H -1.0263 -0.1301 2.7880
C -0.0241 1.1994 1.4449
F 0.8659 -0.1852 -3.1565
H -2.7297 -0.9726 1.4249
F -1.0244 -1.0814 -2.6673
S -3.1266 0.6295 -0.1858
H -0.2448 1.9394 0.6749
H 0.4735 1.7151 2.2659
N -1.0790 -1.2409 0.2340
H -2.0129 1.2561 2.3308
F -0.9159 1.0098 -3.1811
C -1.3002 0.5250 1.9569
O 1.0090 -1.5562 -0.7217
C 2.1890 0.3162 0.2180
C -2.0089 -0.3406 0.9076
O -0.1345 0.4091 -1.2574
C 2.3418 -0.9949 -0.5714
H 2.7644 -0.8505 -1.5618
H -1.5322 -1.7778 -0.4921
H 0.9735 -0.6642 1.6670

FC(F)(F)O[C@]12N[C@@H](S)CC[C@H]1CCO2, C8H12F3NO2S:

Rotational constants (GHz): 0.782, 0.409, 0.349

27
FC(F)(F)O[C@]12N[C@@H](S)CC[C@H]1CCO2
S -1.7926 1.5164 2.9325
C 0.4878 -2.4827 -0.3579
H 1.3928 -1.3488 1.2518
C 1.2426 1.1965 0.1351
O -0.7763 -1.8314 -0.5783
H 0.9804 0.7834 2.2520
F -0.2873 1.3237 -2.7867
F -0.6784 -0.7586 -3.1219
H -1.1374 0.5809 3.6322
H 0.3325 -3.3004 0.3411
H 0.9393 1.9837 -0.5577
C -1.1859 0.3459 -2.5764
H 2.3281 1.2556 0.2234
H -2.0926 -0.4370 1.0312
H 0.7737 2.4765 1.8109
F -2.2831 0.6731 -3.2408
C -0.6330 -0.4698 -0.3471
O -1.5046 0.2229 -1.2819
H 0.8254 -2.8862 -1.3132
H -1.3565 1.9429 0.6898
C 1.4376 -1.4083 0.1659
N -1.1218 -0.1589 0.9562
H 2.4668 -1.5864 -0.1381
H 1.1166 -0.1574 -1.5257
C 0.5837 1.4543 1.4874
C 0.8551 -0.1481 -0.4681
C -0.9127 1.2183 1.3843

FC(F)(F)O[C@]12OCCC[C@H]1CSCS2, C8H11F3O2S2:

Rotational constants (GHz): 0.687, 0.443, 0.347

26
FC(F)(F)O[C@]12OCCC[C@H]1CSCS2
H -1.3281 -1.1757 -3.3473
O -1.4197 -0.8429 0.6989
H 2.5862 -0.7705 1.9149
C 2.4109 0.6777 0.3110
S -1.2017 1.0588 -2.5931
H 2.9217 0.0004 -0.3724
C 1.8321 -0.1522 1.4370
H -2.1859 1.2448 -0.4229
H -1.1531 2.6101 -0.8399
H 1.3588 0.4650 2.2038
H -0.2858 1.3002 1.0192
F -1.0918 -1.6963 2.7299
C -1.2233 1.5224 -0.8493
H 1.3987 1.3145 -1.5045
F -2.9031 -2.0798 1.6447
C -1.3292 -0.7186 -2.3603
H 3.1567 1.3637 0.7121
F -1.0687 -3.0312 1.0473
C -1.5924 -1.9048 1.5105
C 1.2946 1.4367 -0.4279
H -2.2608 -0.9704 -1.8557
S 0.0607 -1.4462 -1.4677
C -0.1226 -0.5714 0.1175
C -0.0877 0.9511 0.0010
O 0.8859 -1.0909 0.9095
H 1.3476 2.5054 -0.2165

FC(F)(F)O[C@H]1[C@H](COc2ccccc2)C[C@H]2CCCC[C@@H]21, C17H21F3O2:

Rotational constants (GHz): 0.346, 0.159, 0.121

43
FC(F)(F)O[C@H]1[C@H](COc2ccccc2)C[C@H]2CCCC[C@@H]21
F 2.6842 3.4069 -2.5665
H -5.6830 1.1326 -0.6870
H 1.5131 -2.6354 2.2847
C 2.6160 -1.0315 3.2399
H 0.8460 -0.0738 -2.0679
H -1.1331 1.2631 -1.4245
C 0.5524 -0.0220 -1.0205
H 1.7460 -0.7298 3.8311
H 1.7092 -1.8483 -0.7570
C 2.1299 -1.7819 1.9979
H -1.2584 0.3469 0.0914
H -6.8515 -0.7905 -1.7134
H 3.2944 2.0002 1.6602
C 2.6691 1.1536 1.9478
C -5.0227 -1.8038 -2.2288
H 1.7923 1.5564 2.4657
O 2.2583 1.7980 -1.1973
F 0.6636 2.6550 -2.4980
O -1.6245 -0.7337 -1.6266
C 1.3588 -0.8314 1.1021
H -5.5208 -2.6498 -2.6808
C 1.7644 2.8962 -1.7681
C -3.7224 0.3667 -1.0667
C 1.3684 1.0857 -0.3075
H 0.7108 1.8176 0.1688
C -5.1158 0.3150 -1.1092
H 3.2102 -1.6937 3.8710
C -3.6392 -1.7671 -2.1951
H 3.7259 0.7376 3.7903
F 1.4201 3.8355 -0.8755
H -3.0438 -2.5670 -2.6112
C 2.2141 0.3732 0.7306
H 3.0981 -0.0051 0.2013
H 2.9887 -2.1748 1.4440
H -3.2355 1.2187 -0.6188
C -0.9279 0.2985 -0.9533
C 3.4320 0.2113 2.8813
H 4.3558 -0.1001 2.3848
H 0.0369 -1.9984 -0.2234
C 0.8898 -1.3229 -0.2623
C -2.9851 -0.6802 -1.6122
C -5.7722 -0.7609 -1.6855
H 0.4878 -0.4665 1.6643